# Enthalpies of homolysis, calculated (isolated molecules, 298.15 K, ±2 kJ/mol)

## Fc1ccc2ccc(S)nc2c1

bond	radicals formed	enthalpy of homolysis (kJ/mol)
C-S	Fc1ccc2cc[c]nc2c1 + [SH] (sulfanyl radical)	355
S-H	Fc1ccc2ccc([S])nc2c1 + [H] (hydrogen atom)	366
C-H	Fc1ccc2[c]cc(S)nc2c1 + [H] (hydrogen atom)	472
C-H	Fc1c[c]c2ccc(S)nc2c1 + [H] (hydrogen atom)	474
C-H	Fc1ccc2c[c]c(S)nc2c1 + [H] (hydrogen atom)	477
C-H	Fc1[c]cc2ccc(S)nc2c1 + [H] (hydrogen atom)	484
C-H	Fc1[c]c2nc(S)ccc2cc1 + [H] (hydrogen atom)	492
C-F	[F] (fluorine atom) + Sc1ccc2cc[c]cc2n1	529

## Nc1cccc(C(=O)CO)c1

bond	radicals formed	enthalpy of homolysis (kJ/mol)
C-H	Nc1cccc(C(=O)[CH]O)c1 + [H] (hydrogen atom)	337
C-C	Nc1cccc([C]=O)c1 + [CH2]O	348
C-O	[CH2]C(=O)c1cccc(N)c1 + [OH] (hydroxyl radical)	379
N-H	[NH]c1cccc(C(=O)CO)c1 + [H] (hydrogen atom)	386
C-C	Nc1c[c]ccc1 + O=[C]CO	424
C-N	[NH2] (amino radical) + O=C(CO)c1c[c]ccc1	439
O-H	Nc1cccc(C(=O)C[O])c1 + [H] (hydrogen atom)	458
C-H	Nc1c[c]cc(C(=O)CO)c1 + [H] (hydrogen atom)	472
C-H	Nc1[c]c(C(=O)CO)ccc1 + [H] (hydrogen atom)	473
C-H	Nc1cc[c]c(C(=O)CO)c1 + [H] (hydrogen atom)	473
C-H	Nc1[c]ccc(C(=O)CO)c1 + [H] (hydrogen atom)	474

## C=COC(C=CS)c1ccc(C#N)cc1

bond	radicals formed	enthalpy of homolysis (kJ/mol)
C-O	C=C[O] + N#Cc1ccc([CH]C=CS)cc1	190
C-H	C=CO[C](C=CS)c1ccc(C#N)cc1 + [H] (hydrogen atom)	319
S-H	C=COC(C=C[S])c1ccc(C#N)cc1 + [H] (hydrogen atom)	338
C-C	C=CO[CH]C=CS + N#Cc1cc[c]cc1	358
C-C	C=CO[CH]c1ccc(C#N)cc1 + [CH]=CS	361
C-S	[CH]=CC(OC=C)c1ccc(C#N)cc1 + [SH] (sulfanyl radical)	367
C-O	[CH]=C (vinyl radical) + N#Cc1ccc(C([O])C=CS)cc1	426
C-H	C=COC(C=[C]S)c1ccc(C#N)cc1 + [H] (hydrogen atom)	440
C-H	C=[C]OC(C=CS)c1ccc(C#N)cc1 + [H] (hydrogen atom)	461
C-H	C=COC([C]=CS)c1ccc(C#N)cc1 + [H] (hydrogen atom)	462
C-H	[CH]=COC(C=CS)c1ccc(C#N)cc1 + [H] (hydrogen atom)	474
C-H	C=COC(C=CS)c1[c]cc(C#N)cc1 + [H] (hydrogen atom)	475
C-H	C=COC(C=CS)c1c[c]c(C#N)cc1 + [H] (hydrogen atom)	479
C-C	C=COC(C=CS)c1cc[c]cc1 + [C]#N	562

## NC(C(=O)NCC=O)C(F)(F)F

bond	radicals formed	enthalpy of homolysis (kJ/mol)
C-C	[CH2]NC(=O)C(N)C(F)(F)F + [CH]=O (formyl radical)	322
C-C	N[CH]C(F)(F)F + O=[C]NCC=O	330
C-H	NC(C(=O)N[CH]C=O)C(F)(F)F + [H] (hydrogen atom)	337
C-C	N[CH]C(=O)NCC=O + F[C](F)F	349
C-H	N[C](C(=O)NCC=O)C(F)(F)F + [H] (hydrogen atom)	353
C-N	[NH2] (amino radical) + O=CCNC(=O)[CH]C(F)(F)F	364
C-H	NC(C(=O)NC[C]=O)C(F)(F)F + [H] (hydrogen atom)	381
C-N	[NH]C(=O)C(N)C(F)(F)F + [CH2]C=O	383
C-N	NC([C]=O)C(F)(F)F + [NH]CC=O	418
N-H	[NH]C(C(=O)NCC=O)C(F)(F)F + [H] (hydrogen atom)	431
N-H	NC(C(=O)[N]CC=O)C(F)(F)F + [H] (hydrogen atom)	474
C-F	NC([C](F)F)C(=O)NCC=O + [F] (fluorine atom)	526

## C=NC[SiH3]

bond	radicals formed	enthalpy of homolysis (kJ/mol)
C-N	C=[N] + [CH2][SiH3]	290
C-Si	[CH2]N=C + [SiH3]	303
C-H	C=N[CH][SiH3] + [H] (hydrogen atom)	366
Si-H	C=NC[SiH2] + [H] (hydrogen atom)	388
C-H	[CH]=NC[SiH3] + [H] (hydrogen atom)	407

## N#Cc1nc2ccccc2[nH]1

bond	radicals formed	enthalpy of homolysis (kJ/mol)
N-H	N#CC1=Nc2ccccc2[N]1 + [H] (hydrogen atom)	419
C-H	N#Cc1nc2cc[c]cc2[nH]1 + [H] (hydrogen atom)	474
C-H	N#Cc1nc2c[c]ccc2[nH]1 + [H] (hydrogen atom)	475
C-H	N#Cc1nc2ccc[c]c2[nH]1 + [H] (hydrogen atom)	477
C-H	N#Cc1nc2[c]cccc2[nH]1 + [H] (hydrogen atom)	482
C-C	[C]#N + [c]1nc2ccccc2[nH]1	555

## CC(=O)NC1CCN(C(C)=O)CC1

bond	radicals formed	enthalpy of homolysis (kJ/mol)
C-C	CC(=O)NC1CCN([C]=O)CC1 + [CH3] (methyl radical)	353
C-C	[CH3] (methyl radical) + CC(=O)N1CCC(N[C]=O)CC1	362
C-N	CC(=O)NC1CC[N]CC1 + C[C]=O (acetyl radical)	377
C-H	CC(=O)NC1C[CH]N(C(C)=O)CC1 + [H] (hydrogen atom)	382
C-H	CC(=O)N[C]1CCN(C(C)=O)CC1 + [H] (hydrogen atom)	389
C-N	CC([NH])=O + CC(=O)N1CC[CH]CC1	396
C-N	C[C]=O (acetyl radical) + CC(=O)N1CCC([NH])CC1	398
C-H	[CH2]C(=O)NC1CCN(C(C)=O)CC1 + [H] (hydrogen atom)	404
C-H	[CH2]C(=O)N1CCC(NC(C)=O)CC1 + [H] (hydrogen atom)	406
C-H	CC(=O)NC1[CH]CN(C(C)=O)CC1 + [H] (hydrogen atom)	415
N-H	CC(=O)[N]C1CCN(C(C)=O)CC1 + [H] (hydrogen atom)	443

## CC(C)C[Si](C)(C)CN(C)COc1[nH]nnc1F

bond	radicals formed	enthalpy of homolysis (kJ/mol)
C-O	[CH2]N(C)C[Si](C)(C)CC(C)C + [O]c1[nH]nnc1F	223
C-N	CC(C)C[Si](C)(C)C[N]COc1[nH]nnc1F + [CH3] (methyl radical)	313
C-N	[CH2][Si](C)(C)CC(C)C + C[N]COc1[nH]nnc1F	322
C-Si	CC(C)C[Si](C)C + [CH2]N(C)COc1[nH]nnc1F	342
C-N	C[N]C[Si](C)(C)CC(C)C + [CH2]Oc1[nH]nnc1F	343
C-C	C[CH]C (isopropyl radical) + [CH2][Si](C)(C)CN(C)COc1[nH]nnc1F	352
C-C	[CH3] (methyl radical) + C[CH]C[Si](C)(C)CN(C)COc1[nH]nnc1F	356
C-H	CC(C)C[Si](C)(C)[CH]N(C)COc1[nH]nnc1F + [H] (hydrogen atom)	358
C-Si	[CH2]C(C)C + CN(COc1[nH]nnc1F)C[Si](C)C	373
C-Si	CC(C)C[Si](C)CN(C)COc1[nH]nnc1F + [CH3] (methyl radical)	381
N-H	CC(C)C[Si](C)(C)CN(C)COC1=C(F)N=N[N]1 + [H] (hydrogen atom)	388
C-H	[CH2]N(COc1[nH]nnc1F)C[Si](C)(C)CC(C)C + [H] (hydrogen atom)	389
C-H	C[C](C)C[Si](C)(C)CN(C)COc1[nH]nnc1F + [H] (hydrogen atom)	392
C-H	CC(C)[CH][Si](C)(C)CN(C)COc1[nH]nnc1F + [H] (hydrogen atom)	402
C-H	CC(C)C[Si](C)(C)CN(C)[CH]Oc1[nH]nnc1F + [H] (hydrogen atom)	404
C-H	[CH2][Si](C)(CC(C)C)CN(C)COc1[nH]nnc1F + [H] (hydrogen atom)	420
C-H	[CH2]C(C)C[Si](C)(C)CN(C)COc1[nH]nnc1F + [H] (hydrogen atom)	423
C-O	CC(C)C[Si](C)(C)CN(C)C[O] + Fc1[c][nH]nn1	454
C-F	CC(C)C[Si](C)(C)CN(C)COc1[c]nn[nH]1 + [F] (fluorine atom)	536